Enthalpies of isomers, calculated (isolated molecules, 298.15 K)

**C5H7NO3 (±0.8 kJ/mol)**

{"isomer": "NCC(=O)/C=C(\\O)C=O", "delta_h_relative_to_the_lowest_isomer_listed_kj_per_mol": 0}
{"isomer": "NCC(=O)/C=C(/O)C=O", "delta_h_relative_to_the_lowest_isomer_listed_kj_per_mol": 18}

**C8H16Si (±0.8 kJ/mol)**

{"isomer": "CC(C)(C)/C=C/C=C/[SiH3]", "delta_h_relative_to_the_lowest_isomer_listed_kj_per_mol": 0}
{"isomer": "CC(C)(C)/C=C/C=C\\[SiH3]", "delta_h_relative_to_the_lowest_isomer_listed_kj_per_mol": 6}
{"isomer": "CC(C)(C)/C=C\\C=C\\[SiH3]", "delta_h_relative_to_the_lowest_isomer_listed_kj_per_mol": 18}
{"isomer": "CC(C)(C)/C=C\\C=C/[SiH3]", "delta_h_relative_to_the_lowest_isomer_listed_kj_per_mol": 25}

**C8H13NO2S (±0.9 kJ/mol)**

{"isomer": "CC(=O)N[C@@H]1CCC(=O)[C@H](S)C1", "delta_h_relative_to_the_lowest_isomer_listed_kj_per_mol": 0}
{"isomer": "CC(=O)N[C@@H]1CCC(=O)[C@@H](S)C1", "delta_h_relative_to_the_lowest_isomer_listed_kj_per_mol": 3}

**C11H23N (±0.9 kJ/mol)**

{"isomer": "CC(C)N[C@@H]1C[C@H](C)CC[C@H]1C", "delta_h_relative_to_the_lowest_isomer_listed_kj_per_mol": 0}
{"isomer": "CC(C)N[C@@H]1C[C@@H](C)CC[C@@H]1C", "delta_h_relative_to_the_lowest_isomer_listed_kj_per_mol": 3}
{"isomer": "CC(C)N[C@@H]1C[C@H](C)CC[C@@H]1C", "delta_h_relative_to_the_lowest_isomer_listed_kj_per_mol": 5}
{"isomer": "CC(C)N[C@@H]1C[C@@H](C)CC[C@H]1C", "delta_h_relative_to_the_lowest_isomer_listed_kj_per_mol": 9}

**C5H5NO2S (±1.7 kJ/mol)**

{"isomer": "COC(=O)c1ccns1", "delta_h_relative_to_the_lowest_isomer_listed_kj_per_mol": 0}
{"isomer": "O/N=C/c1ccsc1O", "delta_h_relative_to_the_lowest_isomer_listed_kj_per_mol": 156}
{"isomer": "Cc1sccc1[N+](=O)[O-]", "delta_h_relative_to_the_lowest_isomer_listed_kj_per_mol": 257}

**C13H14F2S (±3 kJ/mol)**

{"isomer": "C=C[C@@H](S/C=C/C(F)F)c1ccc(C)cc1", "delta_h_relative_to_the_lowest_isomer_listed_kj_per_mol": 0}
{"isomer": "C=C[C@@H](S/C=C/Cc1ccccc1)C(F)F", "delta_h_relative_to_the_lowest_isomer_listed_kj_per_mol": 10}